Vibrations (calculated, isolated molecules, harmonic)

FC(F)(F)O[C@]1(C(F)(F)F)CC[C@H]2SCO[C@@H]21, C8H8F6O2S:

Frequencies (harmonic, cm-1): 52, 56, 78, 86, 109, 113, 137, 179, 209, 219, 280, 307, 314, 343, 358, 422, 458, 490, 505, 534, 565, 589, 616, 626, 640, 675, 705, 756, 789, 806, 849, 939, 952, 962, 981, 1008, 1038, 1053, 1110, 1122, 1147, 1186, 1196, 1213, 1220, 1233, 1239, 1249, 1260, 1280, 1291, 1312, 1331, 1346, 1356, 1365, 1388, 1436, 1488, 1515, 1519, 3004, 3057, 3071, 3083, 3103, 3137, 3152, 3172
Zero-point energy: 444.9 kJ/mol
Entropy at 298.15 K (vibrations below 60 cm^-1 counted as 60): 515.7 J/(mol K)
Rotational constants (GHz): 0.660, 0.333, 0.296

FC(F)(F)O[C@]1(C(F)(F)F)CC[C@@H]2SCO[C@H]21, C8H8F6O2S:

Frequencies (harmonic, cm-1): 50, 66, 74, 87, 100, 129, 138, 197, 219, 249, 273, 310, 321, 338, 372, 409, 466, 488, 522, 526, 560, 589, 611, 632, 637, 680, 705, 734, 791, 807, 861, 901, 949, 960, 985, 1023, 1042, 1075, 1097, 1125, 1149, 1182, 1192, 1198, 1216, 1225, 1234, 1255, 1262, 1281, 1304, 1318, 1330, 1337, 1359, 1374, 1388, 1458, 1492, 1515, 1517, 3036, 3061, 3073, 3088, 3105, 3138, 3153, 3154
Zero-point energy: 445.6 kJ/mol
Entropy at 298.15 K (vibrations below 60 cm^-1 counted as 60): 512.5 J/(mol K)
Rotational constants (GHz): 0.543, 0.400, 0.315

FC(F)(F)O[C@]1(C(F)(F)F)CC[C@@H]2SCO[C@@H]21, C8H8F6O2S:

Frequencies (harmonic, cm-1): 23, 45, 59, 75, 111, 157, 170, 212, 230, 245, 280, 310, 329, 342, 367, 422, 456, 502, 529, 544, 560, 603, 622, 666, 686, 706, 726, 746, 773, 791, 878, 904, 913, 952, 980, 991, 1030, 1069, 1077, 1135, 1155, 1182, 1188, 1198, 1218, 1236, 1247, 1255, 1262, 1273, 1290, 1308, 1320, 1329, 1349, 1361, 1390, 1410, 1495, 1510, 1511, 3034, 3048, 3087, 3102, 3112, 3136, 3151, 3163
Zero-point energy: 445.8 kJ/mol
Entropy at 298.15 K (vibrations below 60 cm^-1 counted as 60): 510.0 J/(mol K)
Rotational constants (GHz): 0.588, 0.389, 0.294

FC(F)(F)O[C@]1(C(F)(F)F)CCC[C@H]2CCCC[C@@H]21, C12H16F6O:

Frequencies (harmonic, cm-1): 19, 70, 72, 96, 112, 150, 161, 179, 209, 224, 245, 293, 294, 324, 342, 360, 373, 391, 420, 437, 463, 488, 506, 534, 546, 564, 593, 624, 635, 701, 732, 774, 798, 842, 849, 870, 887, 892, 928, 935, 959, 1003, 1015, 1029, 1059, 1074, 1086, 1087, 1114, 1133, 1145, 1163, 1179, 1192, 1205, 1217, 1231, 1244, 1259, 1272, 1277, 1289, 1298, 1323, 1326, 1332, 1350, 1354, 1375, 1383, 1385, 1390, 1399, 1399, 1408, 1413, 1486, 1493, 1494, 1498, 1501, 1509, 1510, 3005, 3007, 3017, 3019, 3025, 3032, 3049, 3050, 3053, 3064, 3073, 3079, 3082, 3098, 3118, 3150
Zero-point energy: 734.0 kJ/mol
Entropy at 298.15 K (vibrations below 60 cm^-1 counted as 60): 534.9 J/(mol K)
Rotational constants (GHz): 0.526, 0.319, 0.286